Conformers, calculated (gas phase, atoms numbered as in the SMILES, hydrogens last, ±0.1 kcal/mol):

**C=C/C=C(/C=C)C(=O)CC#N**

conformer,shape,relative energy (kcal/mol)
1,C1-C2-C3-C4 -177°; C3-C4-C5-C6 163°; C3-C4-C7-O8 -57°; C4-C7-C9-C10 -34°,0.00
2,C1-C2-C3-C4 180°; C3-C4-C5-C6 -169°; C3-C4-C7-O8 69°; C4-C7-C9-C10 66°,0.11
3,C1-C2-C3-C4 -179°; C3-C4-C5-C6 168°; C3-C4-C7-O8 -53°; C4-C7-C9-C10 128°,0.27
4,C1-C2-C3-C4 -179°; C3-C4-C5-C6 45°; C3-C4-C7-O8 -25°; C4-C7-C9-C10 -58°,0.53

**C=C/C=C(\C=C)C(=O)CC#N**

conformer,shape,relative energy (kcal/mol)
1,C1-C2-C3-C4 177°; C3-C4-C5-C6 -52°; C3-C4-C7-O8 5°; C4-C7-C9-C10 69°,0.00
2,C1-C2-C3-C4 -178°; C3-C4-C5-C6 -141°; C3-C4-C7-O8 32°; C4-C7-C9-C10 41°,0.64
3,C1-C2-C3-C4 176°; C3-C4-C5-C6 -52°; C3-C4-C7-O8 -14°; C4-C7-C9-C10 -63°,0.82
4,C1-C2-C3-C4 176°; C3-C4-C5-C6 -50°; C3-C4-C7-O8 -1°; C4-C7-C9-C10 -176°,0.83
5,C1-C2-C3-C4 -179°; C3-C4-C5-C6 -157°; C3-C4-C7-O8 40°; C4-C7-C9-C10 110°,2.15

**C=C/C=C(/C=C)C(=O)[N+](=O)[O-]**

conformer,shape,relative energy (kcal/mol)
1,C1-C2-C3-C4 179°; C3-C4-C5-C6 -163°; C3-C4-C7-O8 45°; C4-C7-N9-O10 -133°,0.00
2,C1-C2-C3-C4 -180°; C3-C4-C5-C6 38°; C3-C4-C7-O8 -4°; C4-C7-N9-O10 -88°,0.70
3,C1-C2-C3-C4 -179°; C3-C4-C5-C6 -34°; C3-C4-C7-O8 -154°; C4-C7-N9-O10 -121°,2.03
4,C1-C2-C3-C4 -40°; C3-C4-C5-C6 -177°; C3-C4-C7-O8 133°; C4-C7-N9-O10 -31°,2.29
5,C1-C2-C3-C4 -43°; C3-C4-C5-C6 171°; C3-C4-C7-O8 -66°; C4-C7-N9-O10 142°,3.74

**C=C/C=C(/C=C)C(=O)[SiH3]**

conformer,shape,relative energy (kcal/mol)
1,C1-C2-C3-C4 179°; C3-C4-C5-C6 -166°; C3-C4-C7-O8 50°,0.00
2,C1-C2-C3-C4 37°; C3-C4-C5-C6 176°; C3-C4-C7-O8 -136°,1.41
3,C1-C2-C3-C4 -179°; C3-C4-C5-C6 36°; C3-C4-C7-O8 -33°,1.67
4,C1-C2-C3-C4 179°; C3-C4-C5-C6 -34°; C3-C4-C7-O8 -18°,1.81
5,C1-C2-C3-C4 42°; C3-C4-C5-C6 -34°; C3-C4-C7-O8 -143°,2.84

**C=C/C=C(\C=O)B(O)O**

conformer,shape,relative energy (kcal/mol)
1,C1-C2-C3-C4 -179°; C3-C4-C5-O6 179°; C3-C4-B7-O8 1°; C4-B7-O8-H15 180°; C4-B7-O9-H16 0°; hydrogen bond O9-H···O6 1.90 Å,0.00
2,C1-C2-C3-C4 -41°; C3-C4-C5-O6 159°; C3-C4-B7-O8 16°; C4-B7-O8-H15 4°; C4-B7-O9-H16 -2°; hydrogen bond O9-H···O6 1.91 Å,7.32
3,C1-C2-C3-C4 -179°; C3-C4-C5-O6 -12°; C3-C4-B7-O8 -176°; C4-B7-O8-H15 -180°; C4-B7-O9-H16 180°,8.54
4,C1-C2-C3-C4 -38°; C3-C4-C5-O6 145°; C3-C4-B7-O8 -15°; C4-B7-O8-H15 177°; C4-B7-O9-H16 180°,12.96
5,C1-C2-C3-C4 -46°; C3-C4-C5-O6 -49°; C3-C4-B7-O8 21°; C4-B7-O8-H15 4°; C4-B7-O9-H16 -179°,13.71

**C=C/C=C(/C=O)C(=O)Br**

conformer,shape,relative energy (kcal/mol)
1,C1-C2-C3-C4 -179°; C3-C4-C5-O6 -2°; C3-C4-C7-O8 -30°,0.00
2,C1-C2-C3-C4 180°; C3-C4-C5-O6 0°; C3-C4-C7-O8 -1°,0.40
3,C1-C2-C3-C4 179°; C3-C4-C5-O6 -8°; C3-C4-C7-O8 -139°,1.39
4,C1-C2-C3-C4 -180°; C3-C4-C5-O6 0°; C3-C4-C7-O8 179°,2.51
5,C1-C2-C3-C4 -33°; C3-C4-C5-O6 180°; C3-C4-C7-O8 100°,4.47